# Enthalpies of homolysis, calculated (gas phase, 298.15 K, some bonds left out, ±2 kJ/mol)

## CCC(N)(O)CC1CO1

bond,radicals formed,enthalpy of homolysis (kJ/mol)
C-C,[CH3] + [CH2]C(N)(O)CC1CO1,380
C-C,[CH2]C + N[C](O)CC1CO1,351
C-N,CC[C](O)CC1CO1 + [NH2],364
C-O,CC[C](N)CC1CO1 + [OH],397
C-C,CC[C](N)O + [CH2]C1CO1,356
C-C,[CH2]C(N)(O)CC + [CH]1CO1,413
C-H,[CH2]CC(N)(O)CC1CO1 + [H],422
C-H,C[CH]C(N)(O)CC1CO1 + [H],418
N-H,CCC([NH])(O)CC1CO1 + [H],425
O-H,CCC(N)([O])CC1CO1 + [H],440
C-H,CCC(N)(O)[CH]C1CO1 + [H],419
C-H,CCC(N)(O)C[C]1CO1 + [H],431
C-H,CCC(N)(O)CC1[CH]O1 + [H],437

## O=CC(Br)NC(=O)c1ccccc1

bond,radicals formed,enthalpy of homolysis (kJ/mol)
C-C,[CH]=O + O=C(N[CH]Br)c1ccccc1,333
C-Br,O=C[CH]NC(=O)c1ccccc1 + [Br],209
C-N,O=C[CH]Br + [NH]C(=O)c1ccccc1,369
C-N,[NH]C(Br)C=O + O=[C]c1ccccc1,409
C-C,O=[C]NC(Br)C=O + [c]1ccccc1,434
C-H,O=[C]C(Br)NC(=O)c1ccccc1 + [H],392
C-H,O=C[C](Br)NC(=O)c1ccccc1 + [H],361
N-H,O=CC(Br)[N]C(=O)c1ccccc1 + [H],459
C-H,O=CC(Br)NC(=O)c1[c]cccc1 + [H],465
C-H,O=CC(Br)NC(=O)c1c[c]ccc1 + [H],473
C-H,O=CC(Br)NC(=O)c1cc[c]cc1 + [H],473

## COC(=O)C1CCC(O)CC1

bond,radicals formed,enthalpy of homolysis (kJ/mol)
C-O,[CH3] + [O]C(=O)C1CCC(O)CC1,366
C-O,C[O] + O=[C]C1CCC(O)CC1,419
C-C,CO[C]=O + OC1CC[CH]CC1,389
C-O,COC(=O)C1CC[CH]CC1 + [OH],402
C-H,[CH2]OC(=O)C1CCC(O)CC1 + [H],417
C-H,COC(=O)[C]1CCC(O)CC1 + [H],382
C-H,COC(=O)C1[CH]CC(O)CC1 + [H],417
C-H,COC(=O)C1C[CH]C(O)CC1 + [H],419
C-H,COC(=O)C1CC[C](O)CC1 + [H],395
O-H,COC(=O)C1CCC([O])CC1 + [H],444

## Nc1ccc2c(Br)c[nH]c2c1

bond,radicals formed,enthalpy of homolysis (kJ/mol)
C-N,[NH2] + Brc1c[nH]c2c[c]ccc12,433
C-Br,Nc1ccc2[c]c[nH]c2c1 + [Br],368
N-H,[NH]c1ccc2c(Br)c[nH]c2c1 + [H],368
C-H,Nc1[c]cc2c(Br)c[nH]c2c1 + [H],476
C-H,Nc1c[c]c2c(Br)c[nH]c2c1 + [H],477
C-H,Nc1ccc2c(Br)[c][nH]c2c1 + [H],505
N-H,Nc1ccc2c(c1)[N]C=C2Br + [H],356
C-H,Nc1[c]c2[nH]cc(Br)c2cc1 + [H],479

## C#CN1CC(CC)C1

bond,radicals formed,enthalpy of homolysis (kJ/mol)
C-N,[C]#C + CCC1C[N]C1,480
C-C,C#CN1CC([CH2])C1 + [CH3],372
C-H,[C]#CN1CC(CC)C1 + [H],473
C-H,C#CN1[CH]C(CC)C1 + [H],398
C-H,C#CN1C[C](CC)C1 + [H],419
C-H,C#CN1CC([CH]C)C1 + [H],412
C-H,C#CN1CC(C[CH2])C1 + [H],425

## NC1CCCC1C(F)(F)F

bond,radicals formed,enthalpy of homolysis (kJ/mol)
C-N,[NH2] + FC(F)(F)C1[CH]CCC1,355
C-C,NC1[CH]CCC1 + F[C](F)F,417
C-F,NC1CCCC1[C](F)F + [F],536
N-H,[NH]C1CCCC1C(F)(F)F + [H],422
C-H,N[C]1CCCC1C(F)(F)F + [H],375
C-H,NC1[CH]CCC1C(F)(F)F + [H],415
C-H,NC1C[CH]CC1C(F)(F)F + [H],408
C-H,NC1CC[CH]C1C(F)(F)F + [H],408
C-H,NC1CCC[C]1C(F)(F)F + [H],414

## COc1cc(C(=O)O)c2nnsc2c1[Si](C)(C)C

bond,radicals formed,enthalpy of homolysis (kJ/mol)
C-O,[CH3] + C[Si](C)(C)c1c([O])cc(C(=O)O)c2nnsc12,281
C-O,C[O] + C[Si](C)(C)c1[c]cc(C(=O)O)c2nnsc12,428
C-C,COc1c[c]c2nnsc2c1[Si](C)(C)C + O=[C]O,453
C-O,COc1cc([C]=O)c2nnsc2c1[Si](C)(C)C + [OH],471
C-Si,COc1[c]c2snnc2c(C(=O)O)c1 + C[Si](C)C,450
C-Si,COc1cc(C(=O)O)c2nnsc2c1[Si](C)C + [CH3],386
C-H,[CH2]Oc1cc(C(=O)O)c2nnsc2c1[Si](C)(C)C + [H],413
C-H,COc1[c]c(C(=O)O)c2nnsc2c1[Si](C)(C)C + [H],480
O-H,COc1cc(C([O])=O)c2nnsc2c1[Si](C)(C)C + [H],472
C-H,[CH2][Si](C)(C)c1c(OC)cc(C(=O)O)c2nnsc12 + [H],418

## C#CC(C)(C)CC1CC1

bond,radicals formed,enthalpy of homolysis (kJ/mol)
C-C,[C]#C + C[C](C)CC1CC1,513
C-C,C#C[C](C)CC1CC1 + [CH3],323
C-C,C#C[C](C)C + [CH2]C1CC1,308
C-C,C#CC([CH2])(C)C + [CH]1CC1,418
C-H,[C]#CC(C)(C)CC1CC1 + [H],556
C-H,C#CC([CH2])(C)CC1CC1 + [H],432
C-H,C#CC(C)(C)[CH]C1CC1 + [H],410
C-H,C#CC(C)(C)C[C]1CC1 + [H],444
C-H,C#CC(C)(C)CC1[CH]C1 + [H],455